Electron affinities of radicals, calculated (isolated molecules, 298.15 K, ±1.8 kJ/mol)

radical	anion	electron affinity (kJ/mol)
FC1=NN=C[N]1	Fc1nnc[n-]1	346.0